Bond dissociation enthalpy by substituent, computed (gas phase, 298.15 K, ±0.02 eV):

substituent	molecule	product	bond dissociation enthalpy (eV)
H	C=CCOC(=O)CSC	C=[C]COC(=O)CSC + [H]	4.727
ethyl	C=CC(CC)OC(=O)CSC	C=[C]C(CC)OC(=O)CSC + [H]	4.764
allyl	C=CCC(C=C)OC(=O)CSC	C=[C]C(CC=C)OC(=O)CSC + [H]	4.769
4-methylphenyl	C=CC(OC(=O)CSC)c1ccc(C)cc1	C=[C]C(OC(=O)CSC)c1ccc(C)cc1 + [H]	4.781
methylthio	C=CC(OC(=O)CSC)SC	C=[C]C(OC(=O)CSC)SC + [H]	4.792
carbamoyl	C=CC(OC(=O)CSC)C(N)=O	C=[C]C(OC(=O)CSC)C(N)=O + [H]	4.826

substituent	molecule	product	bond dissociation enthalpy (eV)
H	C[Si](C)(C)C(=O)CC=O	C[Si](C)(C)[C]=O + [CH2]C=O	2.891
bromo	C[Si](C)(C)C(=O)CC(=O)Br	C[Si](C)(C)[C]=O + [CH2]C(=O)Br	2.978
methyl	CC(=O)CC(=O)[Si](C)(C)C	[CH2]C(C)=O + C[Si](C)(C)[C]=O	2.998
fluoro	C[Si](C)(C)C(=O)CC(=O)F	C[Si](C)(C)[C]=O + [CH2]C(=O)F	3.002
allyl	C=CCC(=O)CC(=O)[Si](C)(C)C	[CH2]C(=O)CC=C + C[Si](C)(C)[C]=O	3.010
4-aminophenyl	C[Si](C)(C)C(=O)CC(=O)c1ccc(N)cc1	C[Si](C)(C)[C]=O + [CH2]C(=O)c1ccc(N)cc1	3.064
methylsulfinyl	CS(=O)C(=O)CC(=O)[Si](C)(C)C	[CH2]C(=O)S(C)=O + C[Si](C)(C)[C]=O	3.091
amino	C[Si](C)(C)C(=O)CC(N)=O	C[Si](C)(C)[C]=O + [CH2]C(N)=O	3.132

substituent	molecule	product	bond dissociation enthalpy (eV)
carbamoyl	CC(=O)OCNc1cccc(C(N)=O)c1	CC(=O)OCNc1cc[c]c(C(N)=O)c1 + [H]	4.856
tert-butyl	CC(=O)OCNc1cccc(C(C)(C)C)c1	CC(=O)OCNc1cc[c]c(C(C)(C)C)c1 + [H]	4.861
dimethylamino	CC(=O)OCNc1cccc(N(C)C)c1	CC(=O)OCNc1cc[c]c(N(C)C)c1 + [H]	4.865
acetyl	CC(=O)OCNc1cccc(C(C)=O)c1	CC(=O)OCNc1cc[c]c(C(C)=O)c1 + [H]	4.888
isopropyl	CC(=O)OCNc1cccc(C(C)C)c1	CC(=O)OCNc1cc[c]c(C(C)C)c1 + [H]	4.906
methylthio	CSc1cccc(NCOC(C)=O)c1	CSc1[c]ccc(NCOC(C)=O)c1 + [H]	4.907
vinyl	C=Cc1cccc(NCOC(C)=O)c1	C=Cc1[c]ccc(NCOC(C)=O)c1 + [H]	4.915
aminomethyl	CC(=O)OCNc1cccc(CN)c1	CC(=O)OCNc1cc[c]c(CN)c1 + [H]	4.919
phenyl	CC(=O)OCNc1cccc(-c2ccccc2)c1	CC(=O)OCNc1cc[c]c(-c2ccccc2)c1 + [H]	4.923
methyl	CC(=O)OCNc1cccc(C)c1	CC(=O)OCNc1cc[c]c(C)c1 + [H]	4.924
ethyl	CCc1cccc(NCOC(C)=O)c1	CCc1[c]ccc(NCOC(C)=O)c1 + [H]	4.925
methoxy	COc1cccc(NCOC(C)=O)c1	COc1[c]ccc(NCOC(C)=O)c1 + [H]	4.926
H	CC(=O)OCNc1ccccc1	CC(=O)OCNc1cc[c]cc1 + [H]	4.929
hydroxymethyl	CC(=O)OCNc1cccc(CO)c1	CC(=O)OCNc1cc[c]c(CO)c1 + [H]	4.933
mercapto	CC(=O)OCNc1cccc(S)c1	CC(=O)OCNc1cc[c]c(S)c1 + [H]	4.939
cyclopropyl	CC(=O)OCNc1cccc(C2CC2)c1	CC(=O)OCNc1cc[c]c(C2CC2)c1 + [H]	4.940
acetamido	CC(=O)Nc1cccc(NCOC(C)=O)c1	CC(=O)Nc1[c]ccc(NCOC(C)=O)c1 + [H]	4.947
amino	CC(=O)OCNc1cccc(N)c1	CC(=O)OCNc1cc[c]c(N)c1 + [H]	4.954
hydroxy	CC(=O)OCNc1cccc(O)c1	CC(=O)OCNc1cc[c]c(O)c1 + [H]	4.957
formyl	CC(=O)OCNc1cccc(C=O)c1	CC(=O)OCNc1cc[c]c(C=O)c1 + [H]	4.962
methoxycarbonyl	COC(=O)c1cccc(NCOC(C)=O)c1	COC(=O)c1[c]ccc(NCOC(C)=O)c1 + [H]	4.972
carboxy	CC(=O)OCNc1cccc(C(=O)O)c1	CC(=O)OCNc1cc[c]c(C(=O)O)c1 + [H]	4.977
ethynyl	C#Cc1cccc(NCOC(C)=O)c1	C#Cc1[c]ccc(NCOC(C)=O)c1 + [H]	4.984
bromo	CC(=O)OCNc1cccc(Br)c1	CC(=O)OCNc1cc[c]c(Br)c1 + [H]	4.990
trifluoromethyl	CC(=O)OCNc1cccc(C(F)(F)F)c1	CC(=O)OCNc1cc[c]c(C(F)(F)F)c1 + [H]	4.995
acetoxy	CC(=O)OCNc1cccc(OC(C)=O)c1	CC(=O)OCNc1cc[c]c(OC(C)=O)c1 + [H]	4.996
methylsulfonyl	CC(=O)OCNc1cccc(S(C)(=O)=O)c1	CC(=O)OCNc1cc[c]c(S(C)(=O)=O)c1 + [H]	5.003
chloro	CC(=O)OCNc1cccc(Cl)c1	CC(=O)OCNc1cc[c]c(Cl)c1 + [H]	5.008
cyano	CC(=O)OCNc1cccc(C#N)c1	CC(=O)OCNc1cc[c]c(C#N)c1 + [H]	5.009
fluoro	CC(=O)OCNc1cccc(F)c1	CC(=O)OCNc1cc[c]c(F)c1 + [H]	5.037
nitro	CC(=O)OCNc1cccc([N+](=O)[O-])c1	CC(=O)OCNc1cc[c]c([N+](=O)[O-])c1 + [H]	5.050